Calculated bonds broken and formed (isolated molecules, 298.15 K, bond dissociation enthalpies in kcal/mol, machine-learned potential, ±0.6 kcal/mol)

O=[N+]([O-])c1ccc(CCCBr)cc1 + CCl -> Cc1ccc([N+](=O)[O-])cc1 + ClCCCBr
Broken: C-C in O=[N+]([O-])c1ccc(CCCBr)cc1 104.9, C-Cl in CCl 83.6
Formed: C-C in Cc1ccc([N+](=O)[O-])cc1 104.4, C-Cl in ClCCCBr 85.4
ΔH = 188.5 - 189.8 = -1.3 kcal/mol

OB(O)C(Br)CCc1ccncc1 + CCl -> CCCC(Br)B(O)O + Clc1ccncc1
Broken: C-C in OB(O)C(Br)CCc1ccncc1 104.5, C-Cl in CCl 83.6
Formed: C-C in CCCC(Br)B(O)O 90.4, C-Cl in Clc1ccncc1 96.0
ΔH = 188.1 - 186.4 = 1.7 kcal/mol